Enthalpies of isomers of C9H6BrNO (computed, isolated molecules, 298.15 K, ±0.5 kcal/mol)

{"isomer": "Oc1ccc2ccc(Br)nc2c1", "delta_h_relative_to_the_lowest_isomer_listed_kcal_per_mol": 0.0}
{"isomer": "N#Cc1ccc(CC(=O)Br)cc1", "delta_h_relative_to_the_lowest_isomer_listed_kcal_per_mol": 7.2}
{"isomer": "N#CCC(=O)c1cccc(Br)c1", "delta_h_relative_to_the_lowest_isomer_listed_kcal_per_mol": 15.0}